## Vibrations, calculated (isolated molecules, harmonic)

### C#COC(=O)[C@]1(C(C)(C)C)C[C@H](F)[C@](O)(CN)[C@H](C#N)S1, C14H19FN2O3S

Harmonic vibrations (cm^-1): 35, 56, 67, 78, 83, 98, 116, 131, 136, 147, 177, 205, 222, 228, 242, 259, 269, 286, 294, 304, 313, 324, 325, 349, 361, 386, 400, 410, 414, 418, 425, 436, 462, 486, 500, 534, 556, 579, 610, 626, 647, 690, 714, 735, 772, 832, 850, 869, 872, 926, 948, 953, 957, 958, 968, 1000, 1017, 1034, 1046, 1066, 1073, 1089, 1107, 1125, 1135, 1152, 1192, 1233, 1244, 1251, 1262, 1276, 1287, 1334, 1336, 1354, 1375, 1380, 1403, 1410, 1416, 1436, 1444, 1481, 1493, 1496, 1500, 1504, 1516, 1519, 1528, 1664, 1835, 2236, 2293, 3034, 3036, 3043, 3058, 3078, 3086, 3094, 3107, 3111, 3115, 3118, 3120, 3123, 3133, 3135, 3477, 3521, 3608, 3692
Zero-point energy: 8.696 eV
Entropy at 298.15 K (vibrations below 60 cm^-1 counted as 60): 636.9 J/(mol K)
Rotational constants (GHz): 0.423, 0.240, 0.209

### C#COC(=O)[C@]1(C(C)(C)C)C[C@H](F)[C@@](O)(CN)[C@@H](C#N)S1, C14H19FN2O3S

Harmonic vibrations (cm^-1): 41, 57, 60, 73, 98, 106, 109, 120, 142, 171, 176, 184, 204, 234, 248, 259, 267, 271, 275, 286, 298, 315, 325, 352, 358, 374, 394, 411, 415, 420, 423, 431, 434, 469, 474, 498, 564, 573, 580, 620, 628, 696, 704, 744, 768, 832, 852, 857, 882, 902, 933, 953, 956, 965, 975, 1008, 1022, 1031, 1048, 1065, 1068, 1100, 1105, 1123, 1132, 1164, 1191, 1211, 1242, 1249, 1257, 1266, 1292, 1311, 1348, 1355, 1361, 1391, 1409, 1413, 1429, 1440, 1451, 1470, 1486, 1493, 1497, 1516, 1518, 1519, 1526, 1655, 1844, 2236, 2294, 3022, 3034, 3039, 3048, 3072, 3076, 3109, 3109, 3110, 3115, 3120, 3125, 3127, 3134, 3156, 3477, 3510, 3596, 3805
Zero-point energy: 8.683 eV
Entropy at 298.15 K (vibrations below 60 cm^-1 counted as 60): 640.8 J/(mol K)
Rotational constants (GHz): 0.415, 0.246, 0.219